## Reaction thermochemistry, calculated (gas phase, 298.15 K, ±0.4 to 1 kcal/mol)

reaction: type | reaction enthalpy (kcal/mol) | Gibbs energy of reaction (kcal/mol)
C=CC(=O)OCc1ccc(F)cc1 + chlorine, ClCl -> C=CC(=O)OC(Cl)c1ccc(F)cc1 + hydrogen chloride, Cl: chlorination of a saturated carbon | -28.8 | -28.5
C=CC(=O)OCc1ccc(F)cc1 + bromine, BrBr -> O=C(OCc1ccc(F)cc1)C(Br)CBr: addition of bromine to the C=C bond | -25.3 | -13.2
C=CC(=O)OCc1ccc(F)cc1 + 1,3-butadiene, C=CC=C -> O=C(OCc1ccc(F)cc1)C1CC=CCC1: Diels-Alder reaction with 1,3-butadiene | -39.6 | -24.4
C=CC(=O)OCc1ccc(F)cc1 + water, O -> O=C(CCO)OCc1ccc(F)cc1: addition of water to the C=C bond | -9.8 | 1.4
C=CC(=O)OCc1ccc(F)cc1 + water, O -> acrylic acid, C=CC(=O)O + OCc1ccc(F)cc1: hydrolysis of the C(=O)-O bond | 5.4 | 3.2
C=CC(=O)OCc1ccc(F)cc1 + chlorine, ClCl -> C=CC(=O)OCc1ccc(F)c(Cl)c1 + hydrogen chloride, Cl: chlorination of the aromatic ring | -26.6 | -25.9
C=CC(=O)OCc1ccc(F)cc1 + hydrogen, [H][H] -> CCC(=O)OCc1ccc(F)cc1: hydrogenation of the C=C bond | -30.6 | -22.4
C=CC(=O)OCc1ccc(F)cc1 + hydrogen chloride, Cl -> CC(Cl)C(=O)OCc1ccc(F)cc1: addition of hydrogen chloride to the C=C bond | -12.9 | -2.0
CC(C)(C)C1CCN(C(=O)O)CC1 + methane, C -> isobutane, CC(C)C + CC1CCN(C(=O)O)CC1: exchange of groups with methane | 2.0 | -0.3
CC(C)(C)C1CCN(C(=O)O)CC1 + methylamine, CN -> CNC(=O)N1CCC(C(C)(C)C)CC1 + water, O: condensation of the acid with methylamine | -2.4 | -1.5
CC(C)(C)C1CCN(C(=O)O)CC1 + methane, C -> ethane, CC + CC(C)C1CCN(C(=O)O)CC1: exchange of groups with methane | 3.8 | 2.2
CC(C)(C)C1CCN(C(=O)O)CC1 + chlorine, ClCl -> CC(C)(C)C1CCN(C(=O)O)CC1Cl + hydrogen chloride, Cl: chlorination of a saturated carbon | -29.4 | -28.2
CC(C)(C)C1CCN(C(=O)O)CC1 + chlorine, ClCl -> CC(C)(C)C1CCN(C(=O)O)C(Cl)C1 + hydrogen chloride, Cl: chlorination of a saturated carbon | -33.1 | -32.5
CC(C)(C)C1CCN(C(=O)O)CC1 + methanol, CO -> COC(=O)N1CCC(C(C)(C)C)CC1 + water, O: esterification with methanol | -3.9 | -2.7
CC(C)(Br)CBr + chlorine, ClCl -> CC(C)(Br)C(Cl)Br + hydrogen chloride, Cl: chlorination of a saturated carbon | -23.7 | -22.9
CC(C)(Br)CBr + methane, C -> CC(C)Br + bromoethane, CCBr: exchange of groups with methane | 5.4 | 2.8
CC(C)(Br)CBr -> C=C(C)CBr + hydrogen bromide, Br: loss of hydrogen bromide | 19.2 | 7.9
CC(C)(Br)CBr + hydrogen chloride, Cl -> CC(C)(Cl)CBr + hydrogen bromide, Br: exchange of bromine for chlorine | 1.8 | 1.8
CC(C)(Br)CBr + chlorine, ClCl -> CC(Br)(CCl)CBr + hydrogen chloride, Cl: chlorination of a saturated carbon | -26.4 | -25.8
CC(C)(Br)CBr -> CC(C)=CBr + hydrogen bromide, Br: loss of hydrogen bromide | 18.7 | 7.1
CC(C)(Br)CBr + ammonia, N -> CC(C)(N)CBr + hydrogen bromide, Br: exchange of bromine for amino | 4.0 | 4.6
CC(C)(Br)CBr + ammonia, N -> CC(C)(Br)CN + hydrogen bromide, Br: exchange of bromine for amino | 4.4 | 5.0
OCC1OC1c1ccc(C(F)(F)F)cc1 + methane, C -> CC1OC1c1ccc(C(F)(F)F)cc1 + methanol, CO: exchange of groups with methane | 5.9 | 3.5
OCC1OC1c1ccc(C(F)(F)F)cc1 + water, O -> OCC(O)C(O)c1ccc(C(F)(F)F)cc1: opening of the epoxide with water | -21.2 | -10.0
OCC1OC1c1ccc(C(F)(F)F)cc1 + methane, C -> Cc1ccc(C2OC2CO)cc1 + fluoroform, FC(F)F: exchange of groups with methane | 5.3 | 2.7
OCC1OC1c1ccc(C(F)(F)F)cc1 + nitric acid, O[N+](=O)[O-] -> O=[N+]([O-])c1cc(C2OC2CO)ccc1C(F)(F)F + water, O: nitration of the aromatic ring with nitric acid | -20.6 | -19.0
OCC1OC1c1ccc(C(F)(F)F)cc1 -> C=C1OC1c1ccc(C(F)(F)F)cc1 + water, O: loss of water | 16.5 | 5.0
OCC1OC1c1ccc(C(F)(F)F)cc1 + chlorine, ClCl -> OCC1OC1c1ccc(C(F)(F)F)c(Cl)c1 + hydrogen chloride, Cl: chlorination of the aromatic ring | -26.1 | -25.2
OCC1OC1c1ccc(C(F)(F)F)cc1 + nitric acid, O[N+](=O)[O-] -> O=[N+]([O-])c1cc(C(F)(F)F)ccc1C1OC1CO + water, O: nitration of the aromatic ring with nitric acid | -25.8 | -23.8
OCC1OC1c1ccc(C(F)(F)F)cc1 -> O=CC1OC1c1ccc(C(F)(F)F)cc1 + hydrogen, [H][H]: loss of hydrogen from the alcohol | 21.6 | 12.8